## Computed conformers (isolated molecules, atoms numbered as in the SMILES, hydrogens last, machine-learned potential, ±0.004 eV)

### CC(=O)[C@]1(Oc2cnns2)CC[C@@H](S(C)(=O)=O)CN1

{"conformer": "1", "shape": "C1-C2-C4-O5 29°; C2-C4-O5-C6 67°; C4-O5-C6-C7 -160°; C12-C13-S14-C15 -174°; C2 on C4 equatorial; O5 on C4 axial; S14 on C13 equatorial", "relative_energy_ev": 0.000}
{"conformer": "2", "shape": "C1-C2-C4-O5 65°; C2-C4-O5-C6 77°; C4-O5-C6-C7 -27°; C12-C13-S14-C15 -67°; C2 on C4 equatorial; O5 on C4 axial; S14 on C13 equatorial", "relative_energy_ev": 0.105}
{"conformer": "3", "shape": "C1-C2-C4-O5 33°; C2-C4-O5-C6 64°; C4-O5-C6-C7 2°; C12-C13-S14-C15 62°; C2 on C4 equatorial; O5 on C4 axial; S14 on C13 equatorial", "relative_energy_ev": 0.106}
{"conformer": "4", "shape": "C1-C2-C4-O5 34°; C2-C4-O5-C6 62°; C4-O5-C6-C7 6°; C12-C13-S14-C15 -71°; hydrogen bond N19-H···O3 2.13 Å", "relative_energy_ev": 0.171}
{"conformer": "5", "shape": "C1-C2-C4-O5 -56°; C2-C4-O5-C6 -61°; C4-O5-C6-C7 9°; C12-C13-S14-C15 -172°; C2 on C4 equatorial; O5 on C4 axial; S14 on C13 equatorial", "relative_energy_ev": 0.182}

### C=C(CO)[C@H]1OC[C@]2(CCO)C[C@@](Br)(C(F)F)CC[C@]12C

{"conformer": "1", "shape": "C1-C2-C3-O4 -114°; C2-C3-O4-H26 -44°; C1-C2-C5-O6 140°; C7-C8-C9-C10 -84°; C8-C9-C10-O11 56°; C7 on C8 axial; C9 on C8 equatorial; Br14 on C13 axial; C15 on C13 equatorial; C21 on C20 axial; C5 on C20 equatorial; hydrogen bond O4-H···O6 1.94 Å", "relative_energy_ev": 0.000}
{"conformer": "2", "shape": "C1-C2-C3-O4 135°; C2-C3-O4-H26 66°; C1-C2-C5-O6 159°; C7-C8-C9-C10 -81°; C8-C9-C10-O11 56°; hydrogen bond O4-H···O6 2.06 Å", "relative_energy_ev": 0.062}
{"conformer": "3", "shape": "C1-C2-C3-O4 14°; C2-C3-O4-H26 56°; C1-C2-C5-O6 -14°; C7-C8-C9-C10 -82°; C8-C9-C10-O11 58°; C7 on C8 axial; C9 on C8 equatorial; Br14 on C13 axial; C15 on C13 equatorial; C21 on C20 axial; C5 on C20 equatorial", "relative_energy_ev": 0.069}
{"conformer": "4", "shape": "C1-C2-C3-O4 -16°; C2-C3-O4-H26 -56°; C1-C2-C5-O6 -19°; C7-C8-C9-C10 -64°; C8-C9-C10-O11 -72°; C7 on C8 axial; C9 on C8 equatorial; Br14 on C13 axial; C15 on C13 equatorial; C21 on C20 axial; C5 on C20 equatorial", "relative_energy_ev": 0.093}
{"conformer": "5", "shape": "C1-C2-C3-O4 -112°; C2-C3-O4-H26 -50°; C1-C2-C5-O6 143°; C7-C8-C9-C10 -70°; C8-C9-C10-O11 173°; C7 on C8 axial; C9 on C8 equatorial; Br14 on C13 axial; C15 on C13 equatorial; C21 on C20 axial; C5 on C20 equatorial; hydrogen bond O4-H···O6 1.98 Å", "relative_energy_ev": 0.096}

### C=C(CO)[C@H]1OC[C@]2(CCO)C[C@@](Br)(C(F)F)CC[C@@]12C

{"conformer": "1", "shape": "C1-C2-C3-O4 125°; C2-C3-O4-H26 64°; C1-C2-C5-O6 -169°; C7-C8-C9-C10 -58°; C8-C9-C10-O11 84°; C7 on C8 equatorial; C9 on C8 axial; Br14 on C13 equatorial; C15 on C13 axial; C21 on C20 axial; C5 on C20 equatorial; hydrogen bond O4-H···O6 1.95 Å; hydrogen bond O11-H···O4 2.13 Å", "relative_energy_ev": 0.000}
{"conformer": "2", "shape": "C1-C2-C3-O4 -120°; C2-C3-O4-H26 -71°; C1-C2-C5-O6 -171°; C7-C8-C9-C10 -78°; C8-C9-C10-O11 163°; C7 on C8 equatorial; C9 on C8 axial; Br14 on C13 equatorial; C15 on C13 axial; C21 on C20 axial; C5 on C20 equatorial; hydrogen bond O4-H···O6 2.08 Å", "relative_energy_ev": 0.085}
{"conformer": "3", "shape": "C1-C2-C3-O4 -86°; C2-C3-O4-H26 53°; C1-C2-C5-O6 6°; C7-C8-C9-C10 -87°; C8-C9-C10-O11 56°", "relative_energy_ev": 0.108}
{"conformer": "4", "shape": "C1-C2-C3-O4 134°; C2-C3-O4-H26 -66°; C1-C2-C5-O6 3°; C7-C8-C9-C10 -39°; C8-C9-C10-O11 -54°", "relative_energy_ev": 0.118}
{"conformer": "5", "shape": "C1-C2-C3-O4 -2°; C2-C3-O4-H26 -65°; C1-C2-C5-O6 -171°; C7-C8-C9-C10 -78°; C8-C9-C10-O11 168°; C7 on C8 equatorial; C9 on C8 axial; Br14 on C13 equatorial; C15 on C13 axial; C21 on C20 axial; C5 on C20 equatorial", "relative_energy_ev": 0.139}

### CC[C@H]1CCC(=O)[C@H](C(C)=O)C1

{"conformer": "1", "shape": "C1-C2-C3-C4 174°; C6-C8-C9-C10 53°", "relative_energy_ev": 0.000}
{"conformer": "2", "shape": "C1-C2-C3-C4 174°; C6-C8-C9-C10 60°", "relative_energy_ev": 0.003}
{"conformer": "3", "shape": "C1-C2-C3-C4 64°; C6-C8-C9-C10 59°", "relative_energy_ev": 0.003}
{"conformer": "4", "shape": "C1-C2-C3-C4 174°; C6-C8-C9-C10 137°", "relative_energy_ev": 0.035}
{"conformer": "5", "shape": "C1-C2-C3-C4 -62°; C6-C8-C9-C10 57°", "relative_energy_ev": 0.042}

### CC[C@H]1CCC(=O)[C@@H](C(C)=O)C1

{"conformer": "1", "shape": "C1-C2-C3-C4 174°; C6-C8-C9-C10 -72°", "relative_energy_ev": 0.000}
{"conformer": "2", "shape": "C1-C2-C3-C4 63°; C6-C8-C9-C10 -73°", "relative_energy_ev": 0.001}
{"conformer": "3", "shape": "C1-C2-C3-C4 -63°; C6-C8-C9-C10 -74°", "relative_energy_ev": 0.035}
{"conformer": "4", "shape": "C1-C2-C3-C4 64°; C6-C8-C9-C10 53°", "relative_energy_ev": 0.049}
{"conformer": "5", "shape": "C1-C2-C3-C4 -63°; C6-C8-C9-C10 72°", "relative_energy_ev": 0.073}

### COC(=O)[C@H]1C[C@H](O)CCC1=O

{"conformer": "1", "shape": "C1-O2-C3-O4 -5°; O2-C3-C5-C6 155°; C6-C7-O8-H20 175°", "relative_energy_ev": 0.000}
{"conformer": "2", "shape": "C1-O2-C3-O4 5°; O2-C3-C5-C6 -43°; C6-C7-O8-H20 63°", "relative_energy_ev": 0.042}
{"conformer": "3", "shape": "C1-O2-C3-O4 4°; O2-C3-C5-C6 -42°; C6-C7-O8-H20 175°", "relative_energy_ev": 0.046}
{"conformer": "4", "shape": "C1-O2-C3-O4 1°; O2-C3-C5-C6 -165°; C6-C7-O8-H20 64°", "relative_energy_ev": 0.047}
{"conformer": "5", "shape": "C1-O2-C3-O4 0°; O2-C3-C5-C6 85°; C6-C7-O8-H20 180°", "relative_energy_ev": 0.064}